Calculated electron affinities of radicals (gas phase, 298.15 K, from a machine-learned potential, ±2 kJ/mol):

radical,anion,electron affinity (kJ/mol)
N[C](C=O)C(=O)NCF,N[C-](C=O)C(=O)NCF,216.0
NC(C=O)C(=O)[N]CF,NC(C=O)C(=O)[N-]CF,358.0